# Bonds broken and formed (computed, gas phase, 298.15 K, bond dissociation enthalpies in kcal/mol, from a machine-learned potential, ±0.5 kcal/mol)

c1ccc(C2CN2)cc1 + hydrogen chloride (Cl) -> ClC1(c2ccccc2)CN1 + hydrogen ([H][H]); broken C-H in c1ccc(C2CN2)cc1 96.9, Cl-H in hydrogen chloride (Cl) 103.0; formed C-Cl in ClC1(c2ccccc2)CN1 81.4, H-H in hydrogen ([H][H]) 104.1; ΔH 199.9 - 185.5 = 14.4 kcal/mol